## Computed geometry and vibrations (isolated molecules, Å, at the energy minimum)

### C=C[C@H](O/C=C\CC(C)=O)c1ccccc1, C14H16O2

32
C=C[C@H](O/C=C\CC(C)=O)c1ccccc1 C14H16O2
C -2.76 0.59 0.96
C -1.97 -0.34 1.50
C -0.49 -0.42 1.29
O -0.10 0.65 0.43
C 1.25 0.82 0.33
C 1.79 1.52 -0.67
C 0.99 2.14 -1.78
C 0.75 3.61 -1.48
C -0.34 3.92 -0.49
O 1.41 4.48 -2.01
C -0.09 -1.76 0.71
C 0.63 -2.68 1.47
C 0.99 -3.91 0.94
C 0.63 -4.23 -0.36
C -0.09 -3.32 -1.13
C -0.45 -2.09 -0.59
H -3.83 0.57 1.15
H -2.37 1.37 0.33
H -2.38 -1.12 2.12
H 0.01 -0.30 2.26
H 1.85 0.38 1.12
H 2.86 1.68 -0.65
H 1.53 2.07 -2.72
H 0.03 1.62 -1.86
H -0.28 3.25 0.37
H -1.31 3.73 -0.97
H -0.29 4.96 -0.18
H 0.92 -2.42 2.48
H 1.55 -4.62 1.54
H 0.90 -5.19 -0.78
H -0.37 -3.57 -2.14
H -1.01 -1.38 -1.18

Frequencies (harmonic, cm-1): 11, 17, 35, 49, 55, 80, 115, 136, 139, 189, 216, 246, 270, 340, 365, 408, 411, 463, 514, 530, 561, 581, 607, 625, 661, 711, 721, 752, 775, 819, 858, 860, 910, 929, 933, 948, 961, 989, 991, 1002, 1009, 1018, 1020, 1047, 1049, 1071, 1099, 1132, 1159, 1174, 1192, 1196, 1229, 1269, 1283, 1288, 1306, 1320, 1344, 1355, 1376, 1395, 1427, 1448, 1470, 1481, 1486, 1490, 1531, 1637, 1653, 1693, 1714, 1774, 2993, 3041, 3057, 3116, 3126, 3159, 3164, 3165, 3168, 3173, 3181, 3190, 3199, 3208, 3209, 3256
Zero-point energy: 695.8 kJ/mol
Entropy at 298.15 K (vibrations below 60 cm^-1 counted as 60): 542.0 J/(mol K)
Rotational constants (GHz): 0.951, 0.276, 0.242

### C=C[C@H](O/C=C\CC)OC(F)(F)F, C8H11F3O2

24
C=C[C@H](O/C=C\CC)OC(F)(F)F C8H11F3O2
C 3.22 -0.39 -1.79
C 2.19 0.27 -1.29
C 1.39 -0.25 -0.14
O 0.06 -0.23 -0.49
C -0.79 -0.87 0.39
C -2.11 -0.78 0.26
C -2.82 0.03 -0.77
C -3.61 1.18 -0.15
O 1.55 0.65 1.00
C 2.31 0.20 2.00
F 2.40 1.14 2.92
F 3.55 -0.13 1.61
F 1.80 -0.90 2.57
H 3.54 -1.34 -1.38
H 3.79 0.00 -2.62
H 1.86 1.22 -1.68
H 1.72 -1.24 0.17
H -0.30 -1.44 1.17
H -2.70 -1.33 0.99
H -3.51 -0.62 -1.32
H -2.11 0.42 -1.49
H -2.94 1.87 0.36
H -4.33 0.81 0.59
H -4.16 1.73 -0.91

Frequencies (harmonic, cm-1): 11, 30, 38, 63, 71, 94, 133, 166, 230, 256, 276, 283, 352, 412, 433, 486, 496, 538, 598, 630, 653, 714, 733, 749, 810, 885, 892, 934, 956, 962, 1007, 1024, 1030, 1046, 1098, 1169, 1175, 1191, 1215, 1266, 1276, 1306, 1309, 1331, 1348, 1364, 1407, 1413, 1444, 1478, 1496, 1506, 1515, 1706, 1732, 3038, 3040, 3058, 3097, 3117, 3122, 3152, 3174, 3192, 3198, 3248
Zero-point energy: 485.5 kJ/mol
Entropy at 298.15 K (vibrations below 60 cm^-1 counted as 60): 500.9 J/(mol K)
Rotational constants (GHz): 1.121, 0.432, 0.355

### C=C[C@H](O/C=C/CC)Oc1ccccc1, C13H16O2

31
C=C[C@H](O/C=C/CC)Oc1ccccc1 C13H16O2
C -1.79 -3.14 1.00
C -0.59 -2.68 1.35
C 0.28 -1.82 0.48
O 0.81 -0.73 1.21
C -0.13 0.16 1.67
C 0.23 1.26 2.32
C -0.76 2.27 2.83
C -0.57 3.64 2.19
O -0.45 -1.42 -0.64
C 0.25 -0.90 -1.70
C 1.59 -0.54 -1.66
C 2.19 -0.03 -2.81
C 1.46 0.14 -3.98
C 0.11 -0.21 -4.00
C -0.50 -0.72 -2.87
H -2.36 -3.76 1.68
H -2.22 -2.91 0.04
H -0.16 -2.91 2.32
H 1.17 -2.37 0.17
H -1.17 -0.09 1.47
H 1.28 1.46 2.48
H -1.77 1.91 2.64
H -0.67 2.36 3.91
H -1.28 4.36 2.60
H -0.71 3.58 1.11
H 0.44 4.01 2.37
H 2.16 -0.63 -0.75
H 3.23 0.25 -2.78
H 1.93 0.54 -4.87
H -0.47 -0.08 -4.90
H -1.54 -1.00 -2.87

Frequencies (harmonic, cm-1): 7, 34, 44, 68, 86, 102, 133, 148, 211, 220, 249, 252, 317, 355, 419, 419, 449, 470, 516, 536, 585, 624, 637, 703, 752, 766, 785, 824, 837, 853, 907, 925, 942, 962, 968, 980, 998, 1013, 1015, 1024, 1036, 1050, 1063, 1097, 1104, 1139, 1169, 1172, 1182, 1198, 1269, 1279, 1305, 1317, 1325, 1353, 1360, 1383, 1393, 1406, 1413, 1452, 1491, 1493, 1505, 1514, 1533, 1639, 1652, 1699, 1731, 3026, 3036, 3053, 3069, 3112, 3119, 3160, 3160, 3180, 3182, 3185, 3192, 3204, 3212, 3228, 3258
Zero-point energy: 683.3 kJ/mol
Entropy at 298.15 K (vibrations below 60 cm^-1 counted as 60): 519.7 J/(mol K)
Rotational constants (GHz): 0.689, 0.379, 0.285